## Reaction enthalpies from bond strengths (calculated, isolated molecules, 298.15 K, bond dissociation enthalpies in kcal/mol, ±0.5 kcal/mol)

CC(=O)COC(C)=O + S (hydrogen sulfide) -> CC(=O)COC(=O)CS + [H][H] (hydrogen); broken C-H in CC(=O)COC(C)=O 98.8, S-H in S (hydrogen sulfide) 90.9; formed C-S in CC(=O)COC(=O)CS 69.4, H-H in [H][H] (hydrogen) 104.1; ΔH 189.7 - 173.5 = 16.2 kcal/mol